Reaction enthalpies from bond strengths, calculated (isolated molecules, 298.15 K, bond dissociation enthalpies in kJ/mol, from a machine-learned potential, ±2 kJ/mol)

CSCC1CCC1 + Br → BrC1CCC1 + CSC; broken C-C in CSCC1CCC1 347, Br-H in Br 365; formed C-Br in BrC1CCC1 306, C-H in CSC 391; ΔH 712 - 697 = 15 kJ/mol

N#Cc1cc(C(N)=O)no1 + [H][H] → C#N + NC(=O)c1ccon1; broken C-C in N#Cc1cc(C(N)=O)no1 561, H-H in [H][H] 435; formed C-H in C#N 528, C-H in NC(=O)c1ccon1 500; ΔH 996 - 1028 = -32 kJ/mol

O=C(NCC1CC1)OCc1ccccc1 + ClCl → O=C(NCC1CC1)OCc1ccc(Cl)cc1 + Cl; broken C-H in O=C(NCC1CC1)OCc1ccccc1 471, Cl-Cl in ClCl 242; formed C-Cl in O=C(NCC1CC1)OCc1ccc(Cl)cc1 405, H-Cl in Cl 431; ΔH 713 - 836 = -123 kJ/mol